# Computed bond lengths and angles (isolated molecules, atoms numbered as in the SMILES, hydrogens last)

## CN(C)c1cccc2[nH]cnc12

{"bond": "C1-N2", "length_angstrom": 1.451}
{"bond": "N2-C3", "length_angstrom": 1.452}
{"bond": "N2-C4", "length_angstrom": 1.394}
{"bond": "C4:C5", "length_angstrom": 1.400}
{"bond": "C5:C6", "length_angstrom": 1.398}
{"bond": "C6:C7", "length_angstrom": 1.384}
{"bond": "C7:C8", "length_angstrom": 1.390}
{"bond": "C8:N9", "length_angstrom": 1.378}
{"bond": "N9:C10", "length_angstrom": 1.366}
{"bond": "C10:N11", "length_angstrom": 1.302}
{"bond": "N11:C12", "length_angstrom": 1.395}
{"bond": "C12:C4", "length_angstrom": 1.415}
{"bond": "C12:C8", "length_angstrom": 1.408}

{"angle": "C1-N2-C3", "value_degrees": 111.5}
{"angle": "C1-N2-C4", "value_degrees": 119.8}
{"angle": "C3-N2-C4", "value_degrees": 117.6}
{"angle": "N2-C4-C5", "value_degrees": 120.0}
{"angle": "N2-C4-C12", "value_degrees": 124.4}
{"angle": "C5-C4-C12", "value_degrees": 115.5}
{"angle": "C4-C5-C6", "value_degrees": 123.1}
{"angle": "C5-C6-C7", "value_degrees": 122.1}
{"angle": "C6-C7-C8", "value_degrees": 115.2}
{"angle": "C7-C8-N9", "value_degrees": 130.9}
{"angle": "C7-C8-C12", "value_degrees": 124.3}
{"angle": "N9-C8-C12", "value_degrees": 104.8}
{"angle": "C8-N9-C10", "value_degrees": 107.1}
{"angle": "N9-C10-N11", "value_degrees": 113.5}

## CN(C)c1cccc2c(OC(F)(F)F)cccc12

{"bond": "C1-N2", "length_angstrom": 1.461}
{"bond": "N2-C3", "length_angstrom": 1.450}
{"bond": "N2-C4", "length_angstrom": 1.415}
{"bond": "C4:C5", "length_angstrom": 1.377}
{"bond": "C5:C6", "length_angstrom": 1.412}
{"bond": "C6:C7", "length_angstrom": 1.368}
{"bond": "C7:C8", "length_angstrom": 1.417}
{"bond": "C8:C9", "length_angstrom": 1.416}
{"bond": "C9-O10", "length_angstrom": 1.402}
{"bond": "O10-C11", "length_angstrom": 1.346}
{"bond": "C11-F12", "length_angstrom": 1.332}
{"bond": "C11-F13", "length_angstrom": 1.335}
{"bond": "C11-F14", "length_angstrom": 1.321}
{"bond": "C9:C15", "length_angstrom": 1.366}
{"bond": "C15:C16", "length_angstrom": 1.409}
{"bond": "C16:C17", "length_angstrom": 1.371}
{"bond": "C17:C18", "length_angstrom": 1.416}
{"bond": "C18:C4", "length_angstrom": 1.433}
{"bond": "C18:C8", "length_angstrom": 1.419}

{"angle": "C1-N2-C3", "value_degrees": 110.1}
{"angle": "C1-N2-C4", "value_degrees": 113.1}
{"angle": "C3-N2-C4", "value_degrees": 115.4}
{"angle": "N2-C4-C5", "value_degrees": 122.9}
{"angle": "N2-C4-C18", "value_degrees": 117.9}
{"angle": "C5-C4-C18", "value_degrees": 119.1}
{"angle": "C4-C5-C6", "value_degrees": 121.1}
{"angle": "C5-C6-C7", "value_degrees": 121.0}
{"angle": "C6-C7-C8", "value_degrees": 119.4}
{"angle": "C7-C8-C9", "value_degrees": 122.1}
{"angle": "C7-C8-C18", "value_degrees": 120.3}
{"angle": "C9-C8-C18", "value_degrees": 117.5}
{"angle": "C8-C9-O10", "value_degrees": 117.3}
{"angle": "C8-C9-C15", "value_degrees": 122.9}

## CN(C)c1cccc2c1[C@H](/N=C/c1cc([N+](=O)[O-])ns1)CCC2

{"bond": "C1-N2", "length_angstrom": 1.457}
{"bond": "N2-C3", "length_angstrom": 1.457}
{"bond": "N2-C4", "length_angstrom": 1.439}
{"bond": "C4:C5", "length_angstrom": 1.391}
{"bond": "C5:C6", "length_angstrom": 1.389}
{"bond": "C6:C7", "length_angstrom": 1.386}
{"bond": "C7:C8", "length_angstrom": 1.395}
{"bond": "C8:C9", "length_angstrom": 1.400}
{"bond": "C9-C10", "length_angstrom": 1.515}
{"bond": "C10-N11", "length_angstrom": 1.463}
{"bond": "N11=C12", "length_angstrom": 1.271}
{"bond": "C12-C13", "length_angstrom": 1.458}
{"bond": "C13:C14", "length_angstrom": 1.372}
{"bond": "C14:C15", "length_angstrom": 1.411}
{"bond": "C15-N16", "length_angstrom": 1.467}
{"bond": "N16=O17", "length_angstrom": 1.226}
{"bond": "N16-O18", "length_angstrom": 1.214}
{"bond": "C15:N19", "length_angstrom": 1.306}
{"bond": "N19:S20", "length_angstrom": 1.638}
{"bond": "C10-C21", "length_angstrom": 1.525}
{"bond": "C21-C22", "length_angstrom": 1.520}
{"bond": "C22-C23", "length_angstrom": 1.520}
{"bond": "C9:C4", "length_angstrom": 1.403}
{"bond": "S20:C13", "length_angstrom": 1.713}
{"bond": "C23-C8", "length_angstrom": 1.510}

{"angle": "C1-N2-C3", "value_degrees": 111.0}
{"angle": "C1-N2-C4", "value_degrees": 112.0}
{"angle": "C3-N2-C4", "value_degrees": 112.1}
{"angle": "N2-C4-C5", "value_degrees": 120.9}
{"angle": "N2-C4-C9", "value_degrees": 118.7}
{"angle": "C5-C4-C9", "value_degrees": 120.3}
{"angle": "C4-C5-C6", "value_degrees": 120.1}
{"angle": "C5-C6-C7", "value_degrees": 119.7}
{"angle": "C6-C7-C8", "value_degrees": 121.1}
{"angle": "C7-C8-C9", "value_degrees": 119.3}
{"angle": "C7-C8-C23", "value_degrees": 118.9}
{"angle": "C9-C8-C23", "value_degrees": 121.8}
{"angle": "C8-C9-C10", "value_degrees": 121.5}
{"angle": "C8-C9-C4", "value_degrees": 119.5}

## CN(C)c1cccc2c1[C@H](/N=C\c1cc([N+](=O)[O-])ns1)CCC2

{"bond": "C1-N2", "length_angstrom": 1.458}
{"bond": "N2-C3", "length_angstrom": 1.460}
{"bond": "N2-C4", "length_angstrom": 1.439}
{"bond": "C4:C5", "length_angstrom": 1.391}
{"bond": "C5:C6", "length_angstrom": 1.389}
{"bond": "C6:C7", "length_angstrom": 1.386}
{"bond": "C7:C8", "length_angstrom": 1.395}
{"bond": "C8:C9", "length_angstrom": 1.400}
{"bond": "C9-C10", "length_angstrom": 1.515}
{"bond": "C10-N11", "length_angstrom": 1.459}
{"bond": "N11=C12", "length_angstrom": 1.271}
{"bond": "C12-C13", "length_angstrom": 1.477}
{"bond": "C13:C14", "length_angstrom": 1.378}
{"bond": "C14:C15", "length_angstrom": 1.406}
{"bond": "C15-N16", "length_angstrom": 1.466}
{"bond": "N16=O17", "length_angstrom": 1.226}
{"bond": "N16-O18", "length_angstrom": 1.214}
{"bond": "C15:N19", "length_angstrom": 1.307}
{"bond": "N19:S20", "length_angstrom": 1.634}
{"bond": "C10-C21", "length_angstrom": 1.528}
{"bond": "C21-C22", "length_angstrom": 1.520}
{"bond": "C22-C23", "length_angstrom": 1.520}
{"bond": "C9:C4", "length_angstrom": 1.403}
{"bond": "S20:C13", "length_angstrom": 1.717}
{"bond": "C23-C8", "length_angstrom": 1.511}

{"angle": "C1-N2-C3", "value_degrees": 110.4}
{"angle": "C1-N2-C4", "value_degrees": 112.7}
{"angle": "C3-N2-C4", "value_degrees": 111.6}
{"angle": "N2-C4-C5", "value_degrees": 120.9}
{"angle": "N2-C4-C9", "value_degrees": 118.7}
{"angle": "C5-C4-C9", "value_degrees": 120.4}
{"angle": "C4-C5-C6", "value_degrees": 120.1}
{"angle": "C5-C6-C7", "value_degrees": 119.7}
{"angle": "C6-C7-C8", "value_degrees": 121.1}
{"angle": "C7-C8-C9", "value_degrees": 119.3}
{"angle": "C7-C8-C23", "value_degrees": 118.7}
{"angle": "C9-C8-C23", "value_degrees": 122.0}
{"angle": "C8-C9-C10", "value_degrees": 121.4}
{"angle": "C8-C9-C4", "value_degrees": 119.5}

## CN(C)c1cccc2c1[C@H](NS(=O)(=O)c1cnco1)CC2

{"bond": "C1-N2", "length_angstrom": 1.462}
{"bond": "N2-C3", "length_angstrom": 1.454}
{"bond": "N2-C4", "length_angstrom": 1.425}
{"bond": "C4:C5", "length_angstrom": 1.397}
{"bond": "C5:C6", "length_angstrom": 1.394}
{"bond": "C6:C7", "length_angstrom": 1.389}
{"bond": "C7:C8", "length_angstrom": 1.389}
{"bond": "C8:C9", "length_angstrom": 1.391}
{"bond": "C9-C10", "length_angstrom": 1.512}
{"bond": "C10-N11", "length_angstrom": 1.467}
{"bond": "N11-S12", "length_angstrom": 1.613}
{"bond": "S12=O13", "length_angstrom": 1.421}
{"bond": "S12=O14", "length_angstrom": 1.424}
{"bond": "S12-C15", "length_angstrom": 1.751}
{"bond": "C15:C16", "length_angstrom": 1.354}
{"bond": "C16:N17", "length_angstrom": 1.388}
{"bond": "N17:C18", "length_angstrom": 1.290}
{"bond": "C18:O19", "length_angstrom": 1.350}
{"bond": "C10-C20", "length_angstrom": 1.538}
{"bond": "C20-C21", "length_angstrom": 1.535}
{"bond": "C9:C4", "length_angstrom": 1.399}
{"bond": "O19:C15", "length_angstrom": 1.367}
{"bond": "C21-C8", "length_angstrom": 1.505}

{"angle": "C1-N2-C3", "value_degrees": 110.5}
{"angle": "C1-N2-C4", "value_degrees": 112.2}
{"angle": "C3-N2-C4", "value_degrees": 115.4}
{"angle": "N2-C4-C5", "value_degrees": 123.0}
{"angle": "N2-C4-C9", "value_degrees": 119.2}
{"angle": "C5-C4-C9", "value_degrees": 117.8}
{"angle": "C4-C5-C6", "value_degrees": 120.8}
{"angle": "C5-C6-C7", "value_degrees": 121.0}
{"angle": "C6-C7-C8", "value_degrees": 118.4}
{"angle": "C7-C8-C9", "value_degrees": 120.8}
{"angle": "C7-C8-C21", "value_degrees": 128.8}
{"angle": "C9-C8-C21", "value_degrees": 110.3}
{"angle": "C8-C9-C10", "value_degrees": 110.1}
{"angle": "C8-C9-C4", "value_degrees": 121.1}

## CN(C)c1cccc2c1CC[C@H](C(F)(F)F)C2

{"bond": "C1-N2", "length_angstrom": 1.450}
{"bond": "N2-C3", "length_angstrom": 1.457}
{"bond": "N2-C4", "length_angstrom": 1.421}
{"bond": "C4:C5", "length_angstrom": 1.393}
{"bond": "C5:C6", "length_angstrom": 1.392}
{"bond": "C6:C7", "length_angstrom": 1.382}
{"bond": "C7:C8", "length_angstrom": 1.397}
{"bond": "C8:C9", "length_angstrom": 1.397}
{"bond": "C9-C10", "length_angstrom": 1.509}
{"bond": "C10-C11", "length_angstrom": 1.521}
{"bond": "C11-C12", "length_angstrom": 1.523}
{"bond": "C12-C13", "length_angstrom": 1.507}
{"bond": "C13-F14", "length_angstrom": 1.340}
{"bond": "C13-F15", "length_angstrom": 1.340}
{"bond": "C13-F16", "length_angstrom": 1.341}
{"bond": "C12-C17", "length_angstrom": 1.522}
{"bond": "C9:C4", "length_angstrom": 1.413}
{"bond": "C17-C8", "length_angstrom": 1.512}

{"angle": "C1-N2-C3", "value_degrees": 110.1}
{"angle": "C1-N2-C4", "value_degrees": 115.5}
{"angle": "C3-N2-C4", "value_degrees": 113.5}
{"angle": "N2-C4-C5", "value_degrees": 121.6}
{"angle": "N2-C4-C9", "value_degrees": 118.6}
{"angle": "C5-C4-C9", "value_degrees": 119.8}
{"angle": "C4-C5-C6", "value_degrees": 120.5}
{"angle": "C5-C6-C7", "value_degrees": 119.9}
{"angle": "C6-C7-C8", "value_degrees": 120.5}
{"angle": "C7-C8-C9", "value_degrees": 120.2}
{"angle": "C7-C8-C17", "value_degrees": 117.7}
{"angle": "C9-C8-C17", "value_degrees": 122.1}
{"angle": "C8-C9-C10", "value_degrees": 120.7}
{"angle": "C8-C9-C4", "value_degrees": 119.1}